# Computed enthalpies of isomers (gas phase, 298.15 K)

## C16H23NO2S (±0.3 kcal/mol)

isomer: ΔH relative to the lowest isomer listed (kcal/mol)
- c1ccc(O[C@@]23CCCCC[C@@H]2CCCSCO3)nc1: 0.0
- c1ccc(O[C@@]23CCCCC[C@H]2CCCSCO3)nc1: 2.3

## C13H14O2 (±0.7 kcal/mol)

- C=CCC(=O)CC(=O)c1ccc(C)cc1: 0.0
- C#CCC(=O)C[C@@H](O)c1ccc(C)cc1: 27.1

## C9H18FNO2 (±0.2 kcal/mol)

- CCO[C@@H]1CCNC[C@]1(F)CCO: 0.0
- CCO[C@@H]1CCNC[C@@]1(F)CCO: 0.1

## C6H11BO2Si (±0.2 kcal/mol)

- OB(O)/C=C/C=C/C=C/[SiH3]: 0.0
- OB(O)/C=C/C=C/C=C\[SiH3]: 1.6
- OB(O)/C=C/C=C\C=C\[SiH3]: 1.6
- OB(O)/C=C/C=C\C=C/[SiH3]: 3.3